# Computed bond dissociation enthalpy by substituent (isolated molecules, 298.15 K, machine-learned potential, ±0.5 kcal/mol)

| substituent | molecule | product | bond dissociation enthalpy (kcal/mol) |
| --- | --- | --- | --- |
| trifluoromethoxy | Nc1ccc(C#CCOC(F)(F)F)cc1 | Nc1ccc(C#C[CH]OC(F)(F)F)cc1 + [H] | 85.4 |
| carboxy | Nc1ccc(C#CCC(=O)O)cc1 | Nc1ccc(C#C[CH]C(=O)O)cc1 + [H] | 80.7 |
| H | CC#Cc1ccc(N)cc1 | [CH2]C#Cc1ccc(N)cc1 + [H] | 87.7 |
| isopropenyl | C=C(C)CC#Cc1ccc(N)cc1 | C=C(C)[CH]C#Cc1ccc(N)cc1 + [H] | 77.8 |
| cyclobutyl | Nc1ccc(C#CCC2CCC2)cc1 | Nc1ccc(C#C[CH]C2CCC2)cc1 + [H] | 85.1 |

| substituent | molecule | product | bond dissociation enthalpy (kcal/mol) |
| --- | --- | --- | --- |
| benzyl | N#CC(O)CCc1ccccc1 | N#C[CH]O + [CH2]Cc1ccccc1 | 80.3 |
| ethynyl | C#CCC(O)C#N | C#C[CH2] + N#C[CH]O | 67.0 |
| nitro | N#CC(O)C[N+](=O)[O-] | N#C[CH]O + [CH2][N+](=O)[O-] | 76.0 |
| fluoro | N#CC(O)CF | N#C[CH]O + [CH2]F | 78.5 |
| propargyl | C#CCCC(O)C#N | C#CC[CH2] + N#C[CH]O | 79.9 |

| substituent | molecule | product | bond dissociation enthalpy (kcal/mol) |
| --- | --- | --- | --- |
| ethynyl | ethynylbenzene (C#Cc1ccccc1) | C#Cc1[c]cccc1 + [H] | 113.9 |
| methylsulfonyl | methylsulfonylbenzene (CS(=O)(=O)c1ccccc1) | CS(=O)(=O)c1[c]cccc1 + [H] | 114.4 |
| phenyl | biphenyl (c1ccc(-c2ccccc2)cc1) | [c]1ccccc1-c1ccccc1 + [H] | 112.5 |
| acetyl | acetophenone (CC(=O)c1ccccc1) | CC(=O)c1[c]cccc1 + [H] | 111.8 |
| methylthio | methylthiobenzene (CSc1ccccc1) | CSc1[c]cccc1 + [H] | 111.2 |